Conformers, computed (gas phase, atoms numbered as in the SMILES, hydrogens last, ±0.4 kJ/mol)

CSC[C@@H](F)c1cccs1:

conformer: shape | relative energy (kJ/mol)
1: C1-S2-C3-C4 88°; S2-C3-C4-F5 173°; C3-C4-C6-C7 106° | 0.00
2: C1-S2-C3-C4 -81°; S2-C3-C4-F5 65°; C3-C4-C6-C7 116° | 3.72
3: C1-S2-C3-C4 -77°; S2-C3-C4-F5 172°; C3-C4-C6-C7 130° | 6.01
4: C1-S2-C3-C4 -90°; S2-C3-C4-F5 -64°; C3-C4-C6-C7 -97° | 7.65
5: C1-S2-C3-C4 76°; S2-C3-C4-F5 64°; C3-C4-C6-C7 120° | 8.86

C[Si](C)(C)[C@@H](F)CC(N)=O:

1: C1-Si2-C5-F6 -173°; Si2-C5-C7-C8 -53°; C5-C7-C8-N9 -72°; C7-C8-N9-H23 170° | 0.00
2: C1-Si2-C5-F6 57°; Si2-C5-C7-C8 170°; C5-C7-C8-N9 46°; C7-C8-N9-H23 -179° | 2.67
3: C1-Si2-C5-F6 -176°; Si2-C5-C7-C8 76°; C5-C7-C8-N9 -148°; C7-C8-N9-H23 -8° | 6.99
4: C1-Si2-C5-F6 161°; Si2-C5-C7-C8 62°; C5-C7-C8-N9 83°; C7-C8-N9-H23 13° | 9.08

C[Si](C)(C)[C@@H](F)C[C@@H]1CO1:

1: C1-Si2-C5-F6 -172°; Si2-C5-C7-C8 -56°; C5-C7-C8-C9 155° | 0.00
2: C1-Si2-C5-F6 176°; Si2-C5-C7-C8 167°; C5-C7-C8-C9 20° | 2.82
3: C1-Si2-C5-F6 58°; Si2-C5-C7-C8 178°; C5-C7-C8-C9 -93° | 4.59
4: C1-Si2-C5-F6 -48°; Si2-C5-C7-C8 -55°; C5-C7-C8-C9 -85° | 7.94